Geometry (calculated, gas phase, Å, at the energy minimum)

19
C7H9NO2
C -1.4267 -0.4083 2.6907
C 0.5930 0.6712 -0.2921
H 2.8732 1.5787 -4.1487
H 1.7871 0.0834 -4.0960
H 0.9873 1.5360 0.2277
H -1.4573 -2.4430 2.0451
H -2.7210 -1.9707 3.2216
O -1.5000 0.1370 3.7689
H 0.5208 -0.4663 -2.0334
C 0.9445 0.4124 -1.5598
H -0.1571 1.0152 2.0490
C 1.8546 1.2350 -2.3295
C -2.1576 -1.6679 2.3459
C -0.3447 -0.2291 0.4186
N -0.6087 0.1774 1.7173
C 2.1917 0.9518 -3.5938
H -2.8167 -1.5032 1.4969
H 2.2684 2.1101 -1.8425
O -0.8309 -1.2197 -0.0858
SMILES: C=C/C=C/C(=O)NC(C)=O

19
C7H9NO2
H 2.1941 -2.1587 -0.8011
H 2.0648 1.4271 0.1158
H 3.6998 -2.3371 0.1490
H -4.6285 -0.5017 -0.2022
C -0.3981 1.3344 -0.0101
C -1.7429 1.3271 -0.0684
H 2.1015 -2.1791 0.9380
N 1.8124 0.4520 0.0853
O 4.0236 0.1359 0.1963
C -2.6294 0.1791 -0.1137
H 0.1044 2.2925 0.0200
C 2.9329 -0.3856 0.1323
H -4.4001 1.3319 -0.1872
C 0.4636 0.1305 0.0154
O 0.0595 -1.0142 -0.0209
C 2.7235 -1.8673 0.1027
H -2.1877 -0.8048 -0.0982
H -2.2352 2.2940 -0.0823
C -3.9581 0.3439 -0.1707
SMILES: C=C/C=C\C(=O)NC(C)=O

26
C9H15NO
H -2.3575 0.0082 1.1945
H -3.1370 -1.0724 -0.8019
C 0.1121 -0.8827 -0.8986
H 1.0514 2.4420 3.5253
C 0.1722 1.8010 1.7042
O -0.9573 2.2543 1.7725
H -0.9575 0.9565 -0.5531
H 1.4773 3.4197 2.1285
C 2.3729 -0.6206 -1.9347
H -1.4444 -0.9306 -2.3842
N 0.4689 0.7166 0.9389
H 0.6796 0.4415 -2.5554
C -2.2124 -1.5017 -0.4204
H -1.1799 -1.2698 1.4866
C -0.5130 0.1498 0.0408
H -2.4491 -2.5042 -0.0696
C 1.0798 -0.3023 -1.8723
H 2.7969 -1.3649 -1.2723
H -0.9184 -2.5302 -1.8941
C 1.3241 2.3996 2.4739
C -1.1296 -1.5281 -1.5268
H 0.6291 -1.6222 -0.2765
H 1.4366 0.5032 0.7687
C -1.6297 -0.6406 0.7161
H 2.2497 1.8388 2.3637
H 3.0350 -0.1609 -2.6539
SMILES: C=C[C@@H]1CCC[C@H]1NC(C)=O